Conformers, calculated (isolated molecules, atoms numbered as in the SMILES, hydrogens last, ±0.4 kJ/mol):

C#Cc1nncc(Cl)c1SCc1ccnc2cc(C=O)ccc12:

conformer,shape,energy above the lowest (kJ/mol)
1,C7-C9-S10-C11 -113°; C9-S10-C11-C12 47°; S10-C11-C12-C13 -106°; C17-C18-C19-O20 -180°,0.0
2,C7-C9-S10-C11 73°; C9-S10-C11-C12 54°; S10-C11-C12-C13 -105°; C17-C18-C19-O20 179°,2.0
3,C7-C9-S10-C11 70°; C9-S10-C11-C12 50°; S10-C11-C12-C13 -106°; C17-C18-C19-O20 179°,2.0
4,C7-C9-S10-C11 -101°; C9-S10-C11-C12 64°; S10-C11-C12-C13 81°; C17-C18-C19-O20 178°,3.7

C#Cc1nncc(NC(C)=O)n1:

conformer,shape,energy above the lowest (kJ/mol)
1,C6-C7-N8-C9 0°; C7-N8-C9-C10 -179°,0.0
2,C6-C7-N8-C9 180°; C7-N8-C9-C10 0°,11.6
3,C6-C7-N8-C9 -1°; C7-N8-C9-C10 1°,18.8
4,C6-C7-N8-C9 -175°; C7-N8-C9-C10 -176°,32.4

C#Cc1nncc(OCC)c1O:

conformer,shape,energy above the lowest (kJ/mol)
1,C6-C7-O8-C9 0°; C7-O8-C9-C10 -180°; C7-C11-O12-H20 -180°,0.0
2,C6-C7-O8-C9 0°; C7-O8-C9-C10 -179°; C7-C11-O12-H20 0°,0.7
3,C6-C7-O8-C9 4°; C7-O8-C9-C10 78°; C7-C11-O12-H20 0°,4.4
4,C6-C7-O8-C9 151°; C7-O8-C9-C10 -162°; C7-C11-O12-H20 -180°,6.7